# Conformers (computed, isolated molecules, atoms numbered as in the SMILES, hydrogens last, machine-learned potential, ±0.1 kcal/mol)

## COc1ccc(CN(C)/C=C\[N+](=O)[O-])cc1

conformer,shape,energy above the lowest (kcal/mol)
1,C1-O2-C3-C4 2°; C5-C6-C7-N8 22°; C6-C7-N8-C9 74°; C7-N8-C10-C11 161°; C10-C11-N12-O13 -22°,0.00
2,C1-O2-C3-C4 -178°; C5-C6-C7-N8 56°; C6-C7-N8-C9 -119°; C7-N8-C10-C11 20°; C10-C11-N12-O13 23°,0.90
3,C1-O2-C3-C4 179°; C5-C6-C7-N8 130°; C6-C7-N8-C9 -61°; C7-N8-C10-C11 170°; C10-C11-N12-O13 163°,0.98

## CN(C(=O)C1CCCC1)c1nc(NN/C=C\c2cccnn2)no1

conformer,shape,energy above the lowest (kcal/mol)
1,C1-N2-C3-O4 -2°; N2-C3-C5-C6 80°; C1-N2-C10-N11 174°; N11-C12-N13-N14 31°; C12-N13-N14-C15 52°; hydrogen bond N14-H···N22 2.00 Å,0.00
2,C1-N2-C3-O4 2°; N2-C3-C5-C6 -170°; C1-N2-C10-N11 -173°; N11-C12-N13-N14 166°; C12-N13-N14-C15 93°; hydrogen bond N14-H···N22 1.99 Å,1.40
3,C1-N2-C3-O4 0°; N2-C3-C5-C6 -79°; C1-N2-C10-N11 1°; N11-C12-N13-N14 33°; C12-N13-N14-C15 -95°; hydrogen bond N14-H···N22 1.98 Å,2.35
4,C1-N2-C3-O4 2°; N2-C3-C5-C6 76°; C1-N2-C10-N11 4°; N11-C12-N13-N14 -162°; C12-N13-N14-C15 61°; hydrogen bond N13-H···N22 1.92 Å,5.13
5,C1-N2-C3-O4 -175°; N2-C3-C5-C6 -176°; C1-N2-C10-N11 3°; N11-C12-N13-N14 -34°; C12-N13-N14-C15 96°; hydrogen bond N14-H···N22 1.98 Å,6.03

## C#CCC/N=C(/CC(=O)OC)OC

conformer,shape,energy above the lowest (kcal/mol)
1,C2-C3-C4-N5 177°; C3-C4-N5-C6 82°; N5-C6-C7-C8 101°; C6-C7-C8-O9 15°; C7-C8-O10-C11 -180°,0.00
2,C2-C3-C4-N5 -176°; C3-C4-N5-C6 -86°; N5-C6-C7-C8 99°; C6-C7-C8-O9 17°; C7-C8-O10-C11 -179°,0.32
3,C2-C3-C4-N5 -67°; C3-C4-N5-C6 170°; N5-C6-C7-C8 -102°; C6-C7-C8-O9 -15°; C7-C8-O10-C11 180°,0.47
4,C2-C3-C4-N5 179°; C3-C4-N5-C6 177°; N5-C6-C7-C8 -1°; C6-C7-C8-O9 96°; C7-C8-O10-C11 175°,0.48
5,C2-C3-C4-N5 -67°; C3-C4-N5-C6 172°; N5-C6-C7-C8 100°; C6-C7-C8-O9 20°; C7-C8-O10-C11 -179°,0.71

## C=CCC(=C)CO/C=C/CC#N

conformer,shape,energy above the lowest (kcal/mol)
1,C1-C2-C3-C4 -113°; C2-C3-C4-C5 -115°; C3-C4-C6-O7 56°; C4-C6-O7-C8 -176°; C6-O7-C8-C9 -1°,0.00
2,C1-C2-C3-C4 113°; C2-C3-C4-C5 115°; C3-C4-C6-O7 -57°; C4-C6-O7-C8 176°; C6-O7-C8-C9 2°,0.16
3,C1-C2-C3-C4 -118°; C2-C3-C4-C5 -114°; C3-C4-C6-O7 179°; C4-C6-O7-C8 -179°; C6-O7-C8-C9 -1°,0.57
4,C1-C2-C3-C4 -117°; C2-C3-C4-C5 11°; C3-C4-C6-O7 59°; C4-C6-O7-C8 -178°; C6-O7-C8-C9 -1°,0.62
5,C1-C2-C3-C4 -119°; C2-C3-C4-C5 -114°; C3-C4-C6-O7 179°; C4-C6-O7-C8 -179°; C6-O7-C8-C9 -2°,0.64

## C=CCC(=C)CO/C=C\CC#N

conformer,shape,energy above the lowest (kcal/mol)
1,C1-C2-C3-C4 131°; C2-C3-C4-C5 108°; C3-C4-C6-O7 64°; C4-C6-O7-C8 69°; C6-O7-C8-C9 -158°,0.00
2,C1-C2-C3-C4 -116°; C2-C3-C4-C5 12°; C3-C4-C6-O7 57°; C4-C6-O7-C8 67°; C6-O7-C8-C9 -166°,0.38
3,C1-C2-C3-C4 119°; C2-C3-C4-C5 114°; C3-C4-C6-O7 -178°; C4-C6-O7-C8 78°; C6-O7-C8-C9 -169°,0.59
4,C1-C2-C3-C4 112°; C2-C3-C4-C5 117°; C3-C4-C6-O7 -55°; C4-C6-O7-C8 163°; C6-O7-C8-C9 161°,0.64

## COCc1cccc(CCC(=O)O)c1

conformer,shape,energy above the lowest (kcal/mol)
1,C1-O2-C3-C4 -68°; O2-C3-C4-C5 -58°; C7-C8-C9-C10 79°; C8-C9-C10-C11 70°; C9-C10-C11-O12 23°,0.00
2,C1-O2-C3-C4 -69°; O2-C3-C4-C5 -47°; C7-C8-C9-C10 -85°; C8-C9-C10-C11 -72°; C9-C10-C11-O12 -25°,0.09
3,C1-O2-C3-C4 68°; O2-C3-C4-C5 47°; C7-C8-C9-C10 97°; C8-C9-C10-C11 -70°; C9-C10-C11-O12 -27°,0.24
4,C1-O2-C3-C4 -69°; O2-C3-C4-C5 136°; C7-C8-C9-C10 92°; C8-C9-C10-C11 -180°; C9-C10-C11-O12 2°,0.45
5,C1-O2-C3-C4 67°; O2-C3-C4-C5 -129°; C7-C8-C9-C10 97°; C8-C9-C10-C11 -179°; C9-C10-C11-O12 1°,0.45